**Computed enthalpies of isomers of C12H24N2O4S (gas phase, 298.15 K, machine-learned potential, ±0.3 kcal/mol)**

isomer: enthalpy above the lowest of these (kcal/mol)
CO[C@H](C[C@H](N)O)C(=O)N[C@H]1SCO[C@H]1C(C)(C)C: 1.7
CO[C@H](C[C@H](N)O)C(=O)N[C@@H]1SCO[C@H]1C(C)(C)C: 0.2
CO[C@H](C[C@@H](N)O)C(=O)N[C@H]1SCO[C@H]1C(C)(C)C: 0.1
CO[C@H](C[C@H](N)O)C(=O)N[C@H]1SCO[C@@H]1C(C)(C)C: 0.0